# Deprotonation enthalpies, calculated (gas phase, 298.15 K, ±2 kJ/mol)

## C=CC1CC(OC(C)=O)CO1

{"ion_formed": "C=CC1CC(OC([CH2-])=O)CO1", "atom": "C", "deprotonation_enthalpy_kj_per_mol": 1534.7}

## CS(=O)(=O)CC(=O)COC(F)(F)F

{"ion_formed": "CS(=O)(=O)[CH-]C(=O)COC(F)(F)F", "atom": "C", "deprotonation_enthalpy_kj_per_mol": 1384.4}
{"ion_formed": "CS(=O)(=O)CC(=O)[CH-]OC(F)(F)F", "atom": "C", "deprotonation_enthalpy_kj_per_mol": 1412.5}
{"ion_formed": "[CH2-]S(=O)(=O)CC(=O)COC(F)(F)F", "atom": "C", "deprotonation_enthalpy_kj_per_mol": 1474.3}

## O=C(C=CCCl)CO

{"ion_formed": "O=C(C=CCCl)[CH-]O", "atom": "C", "deprotonation_enthalpy_kj_per_mol": 1452.8}
{"ion_formed": "O=C(C=CCCl)C[O-]", "atom": "O", "deprotonation_enthalpy_kj_per_mol": 1522.1}

## OC(O)(Cc1ccccc1)c1ccncc1

{"ion_formed": "[O-]C(O)(Cc1ccccc1)c1ccncc1", "atom": "O", "deprotonation_enthalpy_kj_per_mol": 1455.9}